Deprotonation enthalpies (calculated, gas phase, 298.15 K, from a machine-learned potential, ±0.02 eV):

NC(=O)c1nccc([N+](=O)[O-])n1:

{"ion_formed": "[NH-]C(=O)c1nccc([N+](=O)[O-])n1", "atom": "N", "deprotonation_enthalpy_ev": 15.309}

NCc1ccnc(C=O)n1:

{"ion_formed": "[NH-]Cc1ccnc(C=O)n1", "atom": "N", "deprotonation_enthalpy_ev": 16.345}

NCc1ccnc(CN)n1:

{"ion_formed": "[NH-]Cc1ccnc(CN)n1", "atom": "N", "deprotonation_enthalpy_ev": 16.556}